Calculated geometry and vibrations (isolated molecules, Å, at the energy minimum)

CC(=O)C[C@@H]1COC(=O)[C@@H]1C(=O)O, C8H10O5

23
C8H10O5
H -0.04 -1.78 3.09
O -1.70 -2.17 0.52
H 0.36 -2.12 -0.97
C 1.70 0.64 -1.50
C -0.34 -0.23 0.74
O -0.88 2.73 0.05
O 1.69 -0.69 -1.60
C -1.07 -1.64 2.75
C 0.32 -1.18 -1.50
C 0.28 1.15 -1.30
H 0.71 -0.32 1.06
H -0.09 1.38 -2.30
H -0.73 0.66 1.24
C 0.14 2.44 -0.50
C -0.45 -0.08 -0.77
H -1.50 -0.09 -1.05
O 2.71 1.30 -1.55
H -1.45 -0.76 3.26
H -0.05 -1.34 -2.51
H 1.95 2.80 -0.94
O 1.20 3.25 -0.51
H -1.66 -2.51 3.02
C -1.10 -1.43 1.27

Vibrational wavenumbers, cm⁻¹: 37, 58, 80, 97, 107, 131, 190, 196, 254, 310, 354, 395, 429, 468, 492, 576, 609, 651, 692, 721, 766, 828, 841, 857, 888, 908, 964, 988, 1015, 1024, 1052, 1100, 1155, 1193, 1217, 1225, 1234, 1247, 1271, 1311, 1332, 1363, 1399, 1408, 1421, 1461, 1462, 1475, 1486, 1531, 1771, 1798, 1839, 3022, 3028, 3046, 3081, 3091, 3117, 3133, 3167, 3178, 3479
Zero-point energy: 113.0 kcal/mol
Entropy at 298.15 K (vibrations below 60 cm^-1 counted as 60): 465.6 J/(mol K)
Rotational constants (GHz): 1.213, 0.573, 0.453

CC(=O)C[C@@H]1COC(=O)[C@H]1C(=O)O, C8H10O5

23
C8H10O5
C -0.42 0.58 2.49
C 0.86 2.30 1.08
C -0.71 -2.84 -2.05
H 0.34 2.13 3.27
O 0.92 2.59 -0.21
C 0.46 0.85 1.28
C 0.59 1.41 -1.01
O 1.09 3.11 1.95
O -0.24 1.39 3.54
H 1.05 -1.30 -0.42
H 1.53 0.99 -1.36
H -0.00 1.74 -1.85
H -1.20 0.73 -0.05
C -0.15 0.47 -0.06
H -1.41 -3.31 -1.36
O -1.02 -0.52 -2.50
H 1.40 0.31 1.45
H 0.26 -3.32 -1.90
H -0.47 -1.60 0.39
O -1.19 -0.34 2.51
C -0.62 -1.37 -1.73
C -0.01 -1.00 -0.40
H -1.04 -2.98 -3.07

Vibrational wavenumbers, cm⁻¹: 41, 51, 73, 94, 108, 130, 187, 190, 256, 291, 303, 408, 429, 467, 493, 554, 598, 645, 679, 703, 757, 815, 820, 844, 910, 953, 975, 978, 1008, 1054, 1111, 1131, 1140, 1192, 1212, 1220, 1230, 1262, 1284, 1298, 1351, 1373, 1390, 1405, 1432, 1456, 1460, 1474, 1486, 1529, 1772, 1798, 1838, 3017, 3020, 3046, 3059, 3076, 3088, 3116, 3166, 3189, 3494
Zero-point energy: 112.8 kcal/mol
Entropy at 298.15 K (vibrations below 60 cm^-1 counted as 60): 469.0 J/(mol K)
Rotational constants (GHz): 1.360, 0.519, 0.396

O=Cc1cccc2ccc(-c3ccccc3)cc12, C17H12O

30
C17H12O
H 0.53 -2.92 -4.08
C -0.42 2.41 2.13
C -0.32 -0.29 -0.37
C -0.70 1.13 1.62
H 3.86 -1.18 -2.04
H -1.03 4.01 3.41
C -1.26 3.02 3.04
C -1.39 -2.06 -2.62
C 0.04 -1.74 -2.38
C 0.92 -2.31 -3.28
C 2.44 0.07 -0.16
C 1.60 0.66 0.74
H -1.55 -2.68 -3.52
H -2.08 -0.51 1.70
C -2.70 1.09 2.99
H 2.00 1.26 1.55
O -2.34 -1.71 -1.95
C 0.52 -0.93 -1.31
H 2.98 -2.58 -3.88
H -3.59 0.57 3.33
H -3.07 2.83 4.20
C 2.31 -2.12 -3.17
C -2.41 2.36 3.48
H 3.51 0.20 -0.08
H -1.39 -0.42 -0.47
H 0.46 2.94 1.78
C -1.86 0.48 2.07
C 1.93 -0.73 -1.21
C 2.80 -1.34 -2.15
C 0.20 0.49 0.64

Vibrational wavenumbers, cm⁻¹: 44, 53, 80, 95, 154, 175, 201, 251, 263, 301, 348, 409, 413, 431, 456, 501, 521, 534, 558, 581, 626, 658, 675, 706, 710, 736, 764, 773, 806, 851, 859, 867, 904, 930, 934, 952, 983, 990, 994, 1006, 1016, 1018, 1040, 1063, 1073, 1097, 1103, 1169, 1174, 1188, 1203, 1234, 1237, 1297, 1303, 1314, 1348, 1366, 1404, 1410, 1441, 1467, 1485, 1494, 1532, 1550, 1616, 1628, 1639, 1652, 1670, 1745, 2919, 3171, 3175, 3178, 3179, 3183, 3191, 3196, 3199, 3208, 3209, 3237
Zero-point energy: 148.8 kcal/mol
Entropy at 298.15 K (vibrations below 60 cm^-1 counted as 60): 486.5 J/(mol K)
Rotational constants (GHz): 0.916, 0.253, 0.202

CC(=O)C/C=C/CF, C6H9FO

17
C6H9FO
H -0.57 -1.47 0.61
H 0.92 -0.67 -1.94
C -0.22 -2.54 -1.82
H 0.16 3.27 0.68
O -1.71 0.91 1.18
C -0.16 2.68 1.55
F 0.83 -3.37 -2.22
H 0.69 2.62 2.22
H 1.11 1.00 -0.20
H 1.23 0.24 1.37
C 0.31 -1.27 -1.27
H -0.99 3.17 2.03
C -0.57 1.30 1.10
H -0.80 -3.08 -1.08
C 0.05 -0.86 -0.03
H -0.84 -2.38 -2.71
C 0.54 0.43 0.54

Vibrational wavenumbers, cm⁻¹: 37, 46, 88, 106, 119, 265, 280, 322, 464, 475, 500, 618, 760, 845, 866, 953, 994, 996, 1033, 1040, 1118, 1155, 1189, 1225, 1267, 1318, 1333, 1369, 1399, 1420, 1453, 1475, 1487, 1517, 1733, 1778, 3018, 3045, 3060, 3076, 3115, 3115, 3157, 3165, 3170
Zero-point energy: 87.1 kcal/mol
Entropy at 298.15 K (vibrations below 60 cm^-1 counted as 60): 404.6 J/(mol K)
Rotational constants (GHz): 7.141, 0.693, 0.654

S[C@@H]1C[C@@H]1/C=C/CCl, C6H9ClS

17
C6H9ClS
C 0.89 -0.25 -0.64
C -0.05 1.26 1.08
H -1.82 -0.55 -2.23
H 0.92 -0.79 -2.78
C 1.35 -1.68 -0.81
H -0.51 1.89 3.08
H -1.66 0.72 2.39
C -0.05 0.09 0.43
H 2.37 -1.87 -1.08
C 0.45 -1.06 -1.84
S -1.20 -1.71 -1.99
Cl -2.08 2.93 1.71
H -0.79 -0.66 0.69
H 1.63 0.51 -0.86
H 0.67 2.03 0.82
C -1.01 1.57 2.17
H 0.90 -2.41 -0.15

Vibrational wavenumbers, cm⁻¹: 31, 90, 110, 140, 227, 258, 274, 326, 417, 473, 514, 678, 718, 834, 841, 847, 898, 925, 947, 990, 1042, 1072, 1094, 1109, 1133, 1161, 1212, 1238, 1277, 1306, 1325, 1330, 1422, 1488, 1494, 1718, 2690, 3091, 3145, 3150, 3156, 3163, 3168, 3178, 3240
Zero-point energy: 84.3 kcal/mol
Entropy at 298.15 K (vibrations below 60 cm^-1 counted as 60): 403.9 J/(mol K)
Rotational constants (GHz): 2.777, 0.539, 0.477

S[C@@H]1C[C@@H]1/C=C\CCl, C6H9ClS

17
C6H9ClS
C 0.02 -1.58 -0.93
H 0.56 -2.13 -1.69
C 0.27 1.92 0.55
H -0.99 0.18 0.94
Cl -2.43 -2.10 -1.95
C 0.58 -0.47 -0.43
H -1.79 -1.58 0.25
H 0.56 1.16 2.62
H -1.23 -3.18 -0.26
H 1.56 -0.19 -0.80
C 0.00 0.42 0.59
C -1.30 -2.14 -0.54
C 0.91 1.07 1.61
H 0.52 2.56 -1.70
H 1.97 0.87 1.50
H -0.55 2.54 0.87
S 1.35 2.66 -0.65

Vibrational wavenumbers, cm⁻¹: 21, 35, 143, 176, 216, 243, 284, 363, 407, 537, 566, 676, 718, 799, 838, 840, 888, 930, 939, 1003, 1024, 1047, 1073, 1099, 1132, 1162, 1215, 1228, 1279, 1294, 1330, 1356, 1463, 1489, 1498, 1709, 2692, 3099, 3146, 3160, 3170, 3175, 3183, 3190, 3241
Zero-point energy: 84.5 kcal/mol
Entropy at 298.15 K (vibrations below 60 cm^-1 counted as 60): 401.7 J/(mol K)
Rotational constants (GHz): 2.956, 0.546, 0.510